Bond lengths and angles of C=CCCC(=O)/N=C/C#N (calculated, gas phase, atoms numbered as in the SMILES, hydrogens last)

bond,length (Å)
C1=C2,1.333
C2-C3,1.497
C3-C4,1.534
C4-C5,1.503
C5=O6,1.204
C5-N7,1.430
N7=C8,1.271
C8-C9,1.442
C9#N10,1.157

angle,value (degrees)
C1-C2-C3,124.3
C2-C3-C4,111.7
C3-C4-C5,112.0
C4-C5-O6,125.3
C4-C5-N7,113.1
O6-C5-N7,121.5
C5-N7-C8,115.0
N7-C8-C9,119.9
C8-C9-N10,177.2